**Calculated conformers (isolated molecules, atoms numbered as in the SMILES, hydrogens last, ±0.004 eV)**

C#CC[C@@H](C)C#Cc1c[nH]cn1:

| conformer | shape | relative energy (eV) |
| --- | --- | --- |
| 1 | C2-C3-C4-C5 63° | 0.000 |
| 2 | C2-C3-C4-C5 175° | 0.027 |
| 3 | C2-C3-C4-C5 -60° | 0.029 |

C#CC[C@@H](C)[C@@H](Cc1nnsc1NCCl)C(C)(C)CCl:

| conformer | shape | relative energy (eV) |
| --- | --- | --- |
| 1 | C2-C3-C4-C5 -64°; C3-C4-C6-C7 69°; C4-C6-C7-C8 -145°; C6-C7-C8-N9 -121°; S11-C12-N13-C14 12° | 0.000 |
| 2 | C2-C3-C4-C5 -61°; C3-C4-C6-C7 -70°; C4-C6-C7-C8 -165°; C6-C7-C8-N9 -112°; S11-C12-N13-C14 -7° | 0.008 |
| 3 | C2-C3-C4-C5 -67°; C3-C4-C6-C7 -70°; C4-C6-C7-C8 -79°; C6-C7-C8-N9 -65°; S11-C12-N13-C14 -41° | 0.014 |
| 4 | C2-C3-C4-C5 72°; C3-C4-C6-C7 -41°; C4-C6-C7-C8 -152°; C6-C7-C8-N9 36°; S11-C12-N13-C14 -103° | 0.080 |
| 5 | C2-C3-C4-C5 -63°; C3-C4-C6-C7 -72°; C4-C6-C7-C8 -77°; C6-C7-C8-N9 117°; S11-C12-N13-C14 17° | 0.167 |